Calculated electron affinities of radicals (gas phase, 298.15 K, from a machine-learned potential, ±0.03 eV)

{"radical": "C=Cc1nc([N]c2cnns2)c(C#N)s1", "anion": "C=Cc1nc([N-]c2cnns2)c(C#N)s1", "electron_affinity_ev": 3.266}